Distorted molecules: calculated positions (Å) and forces (eV/Å, ±0.009); atoms in the order of the SMILES, hydrogens last

COP(=O)(OC)OCOc1ccccc1:

Energy above the relaxed shape: 0.69 eV

atom x y z Fx Fy Fz
C1 -0.37 -2.10 1.05 -0.01 0.03 0.02
O2 -1.38 -1.13 1.37 0.01 0.00 -0.01
P3 -0.94 0.22 2.06 -0.03 -0.02 0.03
O4 0.06 0.08 3.11 0.01 0.00 0.00
O5 -2.32 0.85 2.43 -0.01 -0.01 0.01
C6 -3.08 0.23 3.48 0.01 0.03 0.00
O7 -0.52 1.20 0.88 0.04 0.03 -0.03
C8 0.85 1.56 0.73 -0.04 0.01 0.01
O9 1.58 0.56 0.10 0.01 -0.02 -0.08
C10 1.40 0.39 -1.25 0.00 0.01 0.08
C11 2.34 -0.43 -1.88 -0.30 0.14 -0.31
C12 2.25 -0.67 -3.24 -1.07 0.29 -2.18
C13 1.21 -0.12 -4.11 0.71 1.98 11.19
C14 0.29 0.71 -3.35 0.82 -1.06 -2.13
C15 0.36 0.96 -1.98 0.23 -0.22 -0.26
H16 -0.90 -3.01 0.80 -0.01 -0.02 0.00
H17 0.20 -1.76 0.19 0.01 0.00 -0.01
H18 0.29 -2.25 1.90 0.00 0.00 0.00
H19 -3.51 -0.70 3.11 0.00 -0.01 0.00
H20 -3.87 0.93 3.74 0.01 -0.02 -0.01
H21 -2.45 0.04 4.34 0.00 0.00 0.00
H22 1.30 1.69 1.71 0.00 0.00 0.00
H23 0.84 2.47 0.14 0.00 0.00 0.00
H24 3.14 -0.86 -1.28 0.00 -0.02 -0.07
H25 2.98 -1.31 -3.72 0.19 -0.09 0.15
H26 1.15 -0.28 -5.05 -0.44 -1.14 -6.48
H27 -0.52 1.15 -3.92 -0.15 0.14 0.15
H28 -0.39 1.55 -1.50 0.01 -0.02 -0.08

CC(=O)c1nccc(C2CCC2)n1:

Energy above the relaxed shape: 2.72 eV

atom x y z Fx Fy Fz
C1 1.54 2.48 -3.11 -3.20 -1.12 -0.16
C2 1.22 1.12 -2.34 0.33 4.30 0.38
O3 1.75 0.14 -2.67 1.35 -3.71 -1.19
C4 0.43 1.19 -1.07 -2.55 2.87 1.08
N5 -0.07 2.48 -0.79 0.69 -2.85 0.72
C6 -0.82 2.50 0.36 0.49 1.32 -2.72
C7 -1.08 1.37 1.05 -3.55 4.39 5.18
C8 -0.52 0.25 0.67 -4.39 -5.45 8.62
C9 -0.76 -1.10 1.52 2.44 2.39 -2.69
C10 0.55 -1.85 1.90 -0.78 0.21 -4.03
C11 -0.21 -3.10 1.49 -2.20 -2.31 3.52
C12 -1.22 -2.29 0.71 4.45 1.14 -2.11
N13 0.11 0.11 -0.32 7.05 -0.41 -10.10
H14 1.95 3.23 -2.47 0.47 0.17 0.21
H15 2.10 2.20 -4.00 0.25 0.15 0.33
H16 0.52 2.89 -3.46 1.44 -0.46 0.43
H17 -1.28 3.47 0.52 0.07 -0.11 0.48
H18 -1.71 1.47 2.06 1.38 -0.46 -2.42
H19 -1.31 -0.87 2.35 -1.68 0.40 2.10
H20 1.29 -1.67 1.07 -0.55 0.06 1.06
H21 0.96 -1.70 2.83 0.92 0.09 2.18
H22 -0.84 -3.57 2.39 1.58 0.97 -1.50
H23 0.27 -3.93 1.04 0.62 -0.61 -0.61
H24 -0.86 -2.21 -0.36 -0.39 0.28 1.07
H25 -2.19 -2.47 0.71 -4.22 -1.25 0.19

CS(=O)(=O)COC(=O)/C=C\[N+](=O)[O-]:

Energy above the relaxed shape: 4.37 eV

atom x y z Fx Fy Fz
C1 1.32 -1.12 -1.72 -0.97 0.50 2.91
S2 1.54 0.66 -1.63 -11.96 -0.44 -3.17
O3 2.74 0.95 -2.14 8.63 1.86 -2.69
O4 0.34 1.24 -2.39 3.11 -1.41 2.66
C5 1.47 1.30 -0.03 0.09 0.29 1.07
O6 0.15 1.20 0.46 -0.05 -1.04 1.69
C7 0.00 0.09 1.29 -2.44 1.56 -0.63
O8 0.81 -0.74 1.50 0.06 -0.05 0.26
C9 -1.39 0.24 2.05 13.72 4.54 4.13
C10 -2.45 -0.22 1.83 -10.46 -4.45 -5.08
N11 -2.75 -0.80 0.51 10.70 0.61 -3.08
O12 -1.54 -0.93 -0.42 -3.93 0.90 3.90
O13 -3.70 -1.26 0.13 -6.29 -1.92 -0.80
H14 2.25 -1.36 -1.12 -1.34 -0.96 -0.88
H15 0.27 -1.39 -1.24 2.56 0.40 -0.76
H16 1.30 -1.38 -2.78 0.43 0.19 0.12
H17 2.12 0.70 0.63 0.27 0.52 -0.21
H18 1.78 2.38 -0.14 -0.34 -1.09 0.19
H19 -1.21 0.64 3.09 -0.23 -0.13 -1.34
H20 -3.37 -0.11 2.28 -1.57 0.11 1.70

CC(=O)N[C@@H]1C[C@H]1Oc1ccccc1:

Energy above the relaxed shape: 2.44 eV

atom x y z Fx Fy Fz
C1 3.26 0.50 -2.64 -0.96 -2.43 -0.68
C2 2.11 0.08 -1.71 5.27 2.98 4.10
O3 2.25 0.26 -0.44 -0.92 -0.76 -3.24
N4 1.07 -0.38 -2.29 -4.64 -2.17 0.22
C5 -0.02 -0.97 -1.48 1.07 -1.70 -0.70
C6 -1.37 -1.01 -2.19 -0.34 -0.93 -2.05
C7 -1.15 -0.18 -0.96 0.04 1.89 -2.44
O8 -1.90 -0.67 0.03 1.01 1.58 4.26
C9 -1.43 -0.06 1.39 -2.72 -2.84 -5.95
C10 -2.36 -0.21 2.30 -2.05 -0.39 6.67
C11 -2.07 0.14 3.68 2.27 2.68 -2.16
C12 -0.88 0.93 3.92 -0.55 -3.40 -4.67
C13 0.10 0.98 2.82 -1.77 1.18 2.51
C14 -0.28 0.51 1.56 6.44 2.37 -0.18
H15 3.75 1.33 -2.25 0.55 1.33 0.58
H16 4.02 -0.34 -2.65 -0.84 0.83 -0.21
H17 2.85 0.70 -3.65 0.61 -0.14 0.57
H18 1.11 -0.69 -3.24 0.08 0.16 -0.19
H19 0.25 -1.86 -0.88 -0.06 0.79 -0.56
H20 -1.99 -1.97 -2.05 1.03 1.75 -0.25
H21 -1.41 -0.53 -3.24 -0.02 -0.81 2.08
H22 -1.03 0.91 -1.14 -0.47 -0.82 0.54
H23 -3.28 -0.72 2.24 -0.74 -0.47 -1.06
H24 -2.80 0.07 4.46 -0.44 -0.38 0.25
H25 -0.57 1.18 4.85 0.62 1.01 2.65
H26 1.05 1.53 3.04 -0.83 -0.78 -0.65
H27 0.57 0.62 0.80 -1.61 -0.51 0.57

CC/C=C\C=C/NC(C)=O:

Energy above the relaxed shape: 2.88 eV

atom x y z Fx Fy Fz
C1 0.40 -3.77 1.62 -0.03 -0.03 0.03
C2 -0.24 -3.18 0.36 0.04 0.00 0.00
C3 0.63 -2.13 -0.25 0.20 0.15 -0.14
C4 0.40 -0.81 -0.30 0.48 -1.88 0.04
C5 -0.77 -0.13 0.23 2.42 -10.08 0.30
C6 -0.74 1.05 0.02 -10.41 11.94 3.90
N7 -0.18 2.11 -0.47 4.34 -0.15 -2.46
C8 -0.48 3.45 -0.53 -1.07 0.40 0.54
C9 0.50 4.30 -1.30 0.08 -0.12 0.01
O10 -1.48 3.91 -0.02 0.36 -0.16 -0.18
H11 0.51 -3.01 2.39 0.01 0.00 0.00
H12 -0.22 -4.58 2.03 0.00 0.00 0.00
H13 1.38 -4.18 1.40 0.00 0.01 -0.01
H14 -1.22 -2.78 0.60 -0.03 0.00 0.01
H15 -0.39 -3.98 -0.37 -0.02 0.01 0.01
H16 1.57 -2.49 -0.68 0.03 -0.05 -0.01
H17 1.16 -0.20 -0.77 0.01 0.03 -0.01
H18 -1.52 -0.72 0.75 -0.07 0.48 -0.03
H19 -1.89 1.64 0.57 2.97 -1.57 -1.42
H20 0.67 1.80 -0.92 0.75 1.04 -0.59
H21 0.62 5.24 -0.79 -0.03 -0.03 0.02
H22 1.47 3.82 -1.42 -0.03 0.00 0.01
H23 0.09 4.50 -2.29 -0.02 -0.01 0.00

CS(=O)(=O)/C=C(/C1CCC1)C1CC1:

Energy above the relaxed shape: 0.63 eV

atom x y z Fx Fy Fz
C1 3.41 0.30 -0.79 -0.13 -0.03 -0.04
S2 2.68 0.92 0.70 -0.50 -0.96 0.80
O3 3.53 0.53 1.79 0.42 0.15 0.11
O4 2.40 2.31 0.48 -0.17 -0.15 -0.06
C5 1.21 -0.09 0.96 -1.90 6.55 -8.17
C6 0.11 0.11 0.10 1.73 -1.18 2.30
C7 -1.09 -0.75 0.37 -0.11 0.06 -0.15
C8 -2.30 -0.10 1.11 -0.06 -0.01 -0.03
C9 -2.55 -1.48 1.76 -0.02 0.00 0.04
C10 -1.08 -1.84 1.47 0.01 -0.02 -0.01
C11 0.03 1.06 -1.04 0.36 -0.03 0.32
C12 -0.21 0.51 -2.43 -0.03 -0.03 -0.02
C13 -1.26 1.33 -1.77 -0.02 -0.06 0.02
H14 3.62 -0.76 -0.67 -0.01 0.02 0.01
H15 4.32 0.86 -0.94 0.01 0.03 0.01
H16 2.72 0.46 -1.62 0.02 -0.01 -0.02
H17 1.28 -0.72 1.67 0.40 -4.36 4.89
H18 -1.45 -1.19 -0.56 -0.04 -0.02 0.00
H19 -1.95 0.63 1.84 0.01 0.00 0.01
H20 -3.10 0.34 0.51 0.01 0.00 0.02
H21 -3.24 -2.08 1.17 0.00 0.00 0.00
H22 -2.88 -1.49 2.80 0.01 0.00 -0.03
H23 -0.45 -1.55 2.31 -0.01 0.00 0.01
H24 -0.84 -2.85 1.17 -0.01 0.02 0.00
H25 0.71 1.90 -0.98 0.01 0.02 -0.02
H26 -0.38 -0.55 -2.52 0.00 0.01 0.00
H27 0.36 0.95 -3.24 0.01 0.00 0.01
H28 -1.42 2.34 -2.11 0.01 0.01 0.02
H29 -2.15 0.81 -1.44 0.01 0.00 0.00

COCC(=O)C[C@@H](O)C#N:

Energy above the relaxed shape: 6.84 eV

atom x y z Fx Fy Fz
C1 2.97 0.91 1.27 0.46 -7.36 -3.68
O2 1.58 0.09 0.49 9.42 -0.74 1.63
C3 0.68 0.80 1.01 -5.67 5.98 -0.82
C4 -0.53 0.22 0.56 -9.37 -0.48 -4.07
O5 -1.71 0.70 0.67 3.26 -0.18 1.38
C6 -0.61 -0.89 -0.49 9.17 0.11 -0.91
C7 -1.74 -1.18 -1.32 -2.23 -0.13 2.87
O8 -2.64 -1.62 -0.23 1.31 -10.53 -5.47
C9 -2.15 -0.01 -2.10 2.82 -12.05 8.93
N10 -2.38 0.79 -2.75 -3.23 11.68 -9.20
H11 3.10 1.73 0.73 -0.24 3.96 -1.33
H12 2.85 0.70 2.25 -1.00 0.55 2.93
H13 3.84 0.22 0.97 -1.26 0.77 0.18
H14 0.40 1.08 2.01 1.52 -0.17 1.16
H15 0.49 1.89 0.39 0.76 -1.90 1.53
H16 -0.17 -1.82 0.00 -0.69 0.77 -0.83
H17 0.35 -0.59 -1.33 -2.27 -0.78 2.33
H18 -1.65 -2.07 -1.83 0.66 -1.19 -1.85
H19 -2.79 -0.85 -0.01 -3.43 11.68 5.23

N=C(CCF)OCC=O:

Energy above the relaxed shape: 5.33 eV

atom x y z Fx Fy Fz
N1 -1.57 0.77 0.25 -6.04 0.28 4.02
C2 -0.72 0.25 -0.42 0.44 -4.67 -3.52
C3 -0.68 -0.99 -1.31 -2.53 -1.41 5.64
C4 0.08 -2.15 -0.71 3.16 1.78 2.85
F5 -0.01 -3.20 -1.60 -0.46 -0.20 0.87
O6 0.40 0.78 -0.57 6.01 2.28 1.09
C7 0.76 1.71 0.49 -7.09 8.07 -16.85
C8 1.26 1.39 1.55 4.11 -7.01 19.56
O9 1.25 0.21 1.96 0.80 0.81 -1.07
H10 -2.42 0.15 0.41 1.39 1.34 -0.64
H11 -0.36 -0.79 -2.22 1.13 0.92 -4.02
H12 -1.66 -1.36 -1.19 -1.63 -0.30 -1.18
H13 1.21 -1.82 -0.71 -2.11 -1.03 0.44
H14 -0.24 -2.33 0.57 0.75 -0.08 -4.17
H15 1.53 2.28 -0.02 0.35 0.68 -0.45
H16 -0.13 2.47 0.42 1.66 -1.08 1.15
H17 1.42 2.08 2.62 0.04 -0.37 -3.72